Calculated enthalpies of isomers (gas phase, 298.15 K)

C6H7FO3 (±0.8 kJ/mol):

{"isomer": "O=C(O)C/C=C/C(=O)CF", "enthalpy_above_the_lowest_of_these_kj_per_mol": 0.9}
{"isomer": "O=C(O)C/C=C\\C(=O)CF", "enthalpy_above_the_lowest_of_these_kj_per_mol": 0.0}

C12H16O5 (±3 kJ/mol):

{"isomer": "COC(=O)C[C@@](O)(OC)c1ccc(OC)cc1", "enthalpy_above_the_lowest_of_these_kj_per_mol": 36.1}
{"isomer": "COC(COc1ccccc1)(CC(=O)O)OC", "enthalpy_above_the_lowest_of_these_kj_per_mol": 63.6}
{"isomer": "COC(=O)CC(OC)(OC)Oc1ccccc1", "enthalpy_above_the_lowest_of_these_kj_per_mol": 74.3}
{"isomer": "COC(=O)CC(C)(C)c1cc(C(=O)OC)co1", "enthalpy_above_the_lowest_of_these_kj_per_mol": 0.0}
{"isomer": "COc1ccc([C@@](O)(CCC(=O)O)OC)cc1", "enthalpy_above_the_lowest_of_these_kj_per_mol": 2.3}
{"isomer": "COc1ccc(CC(OC)(OC)C(=O)O)cc1", "enthalpy_above_the_lowest_of_these_kj_per_mol": 69.3}
{"isomer": "COCCOC(=O)OCc1ccc(OC)cc1", "enthalpy_above_the_lowest_of_these_kj_per_mol": 83.3}

C12H18N8O (±4 kJ/mol):

{"isomer": "CN(C)c1nc(NN)ccc1N(C)c1cc(C(N)=O)n[nH]1", "enthalpy_above_the_lowest_of_these_kj_per_mol": 13.1}
{"isomer": "O=C(Nc1nnn(CC[C@@H]2CCCCN2)n1)n1ccnc1", "enthalpy_above_the_lowest_of_these_kj_per_mol": 0.0}

C13H16FN (±3 kJ/mol):

{"isomer": "C=CC/C=C/N(C)Cc1ccc(F)cc1", "enthalpy_above_the_lowest_of_these_kj_per_mol": 129.2}
{"isomer": "Fc1ccc(/N=C/C2CCCCC2)cc1", "enthalpy_above_the_lowest_of_these_kj_per_mol": 0.0}
{"isomer": "CN(/C=C/C1CC1)Cc1ccc(F)cc1", "enthalpy_above_the_lowest_of_these_kj_per_mol": 154.8}
{"isomer": "C=C[C@@H](F)C[C@@H](C=C)c1ccc(N)cc1", "enthalpy_above_the_lowest_of_these_kj_per_mol": 78.4}
{"isomer": "C=C[C@@H](CF)N/C=C\\Cc1ccccc1", "enthalpy_above_the_lowest_of_these_kj_per_mol": 109.4}
{"isomer": "CN(C)[C@@H]1C[C@@H]1/C=C/c1ccc(F)cc1", "enthalpy_above_the_lowest_of_these_kj_per_mol": 147.8}